# Enthalpies of isomers of C8H13N3O (computed, isolated molecules, 298.15 K, from a machine-learned potential, ±0.5 kcal/mol)

isomer: enthalpy above the lowest of these (kcal/mol)
COc1ccccc1N(N)CN: 45.0
CC(C)(C)c1cnnc(CO)n1: 30.2
COc1cc(N)nc(N(C)C)c1: 13.6
N#C[C@@H]1CCCN[C@@H](C(N)=O)C1: 0.0